# Heats of reaction, calculated (isolated molecules, 298.15 K, from a machine-learned potential, ±3 kJ/mol)

reaction: type | heat of reaction (kJ/mol) | ΔG (kJ/mol) | log10 K
CC(=O)CC(CO)CC(=O)CCl + Cl -> CC(=O)CC(CO)CC(C)=O + ClCl: reverse of the chlorination of a saturated carbon | 101.1 | 100.1 | -17.5
CC(=O)CC(CO)CC(C)=NO + O -> CC(=O)CC(CO)CC(C)=O + NO: reverse of the oxime formation | 51.3 | 42.3 | -7.4
CC(=O)CC(CO)CC(C)O -> CC(=O)CC(CO)CC(C)=O + [H][H]: reverse of the hydrogenation of the C=O bond | 53.2 | 13.8 | -2.4
C=C(CC(C)=O)CC(C)=O + O -> CC(=O)CC(CO)CC(C)=O: reverse of the loss of water | -35.5 | 12.2 | -2.1
CC(=O)CC(CC(C)=O)C(O)Cl + Cl -> CC(=O)CC(CO)CC(C)=O + ClCl: reverse of the chlorination of a saturated carbon | 148.6 | 141.9 | -24.9
CN=C(C)CC(CO)CC(C)=O + O -> CC(=O)CC(CO)CC(C)=O + CN: reverse of the imine formation with methylamine | 3.7 | -4.6 | 0.8
CC(=O)CCCC(C)=O + CCO -> CC(=O)CC(CO)CC(C)=O + C: reverse of the exchange of groups with methane | -21.1 | -11.2 | 2.0
CC(=O)CC(CO)CC(C)(O)O -> CC(=O)CC(CO)CC(C)=O + O: reverse of the hydration of the carbonyl group | 13.6 | -38.7 | 6.8
CCC(C)=O + NCCCCO -> CC(=O)CC(CO)CCN + C: reverse of the exchange of groups with methane | -16.8 | -4.4 | 0.8
CC(O)CC(CO)CCN -> CC(=O)CC(CO)CCN + [H][H]: reverse of the hydrogenation of the C=O bond | 47.4 | 9.0 | -1.6
CC(=O)CC(C=O)CCN + [H][H] -> CC(=O)CC(CO)CCN: reverse of the loss of hydrogen from the alcohol | -82.7 | -41.2 | 7.2
CC(=O)CC(CO)C(Cl)CN + Cl -> CC(=O)CC(CO)CCN + ClCl: reverse of the chlorination of a saturated carbon | 126.1 | 119.2 | -20.9
COC(C)(O)CC(CO)CCN -> CC(=O)CC(CO)CCN + CO: reverse of the addition of methanol to the carbonyl group | 28.4 | -29.3 | 5.1
CN=C(C)CC(CO)CCN + O -> CC(=O)CC(CO)CCN + CN: reverse of the imine formation with methylamine | -2.9 | -9.5 | 1.7
NCCC(CO)CC(=O)CCl + Cl -> CC(=O)CC(CO)CCN + ClCl: reverse of the chlorination of a saturated carbon | 93.7 | 90.2 | -15.8
C=C(CCN)CC(C)=O + O -> CC(=O)CC(CO)CCN: reverse of the loss of water | -39.8 | 8.9 | -1.6
CN=C(C)CC(CO)[N+](=O)[O-] + O -> CC(=O)CC(CO)[N+](=O)[O-] + CN: reverse of the imine formation with methylamine | 4.5 | -3.2 | 0.6
CC(=O)CC(C)[N+](=O)[O-] + CO -> CC(=O)CC(CO)[N+](=O)[O-] + C: reverse of the exchange of groups with methane | -26.1 | -16.2 | 2.8
CC(CC(CO)[N+](=O)[O-])=NO + O -> CC(=O)CC(CO)[N+](=O)[O-] + NO: reverse of the oxime formation | 38.2 | 29.9 | -5.2
CC(=O)CC(N)CO + 2 O -> CC(=O)CC(CO)[N+](=O)[O-] + 3 [H][H]: reverse of the reduction of the nitro group with hydrogen | 438.4 | 425.0 | -74.5
C=C(CC(C)=O)[N+](=O)[O-] + O -> CC(=O)CC(CO)[N+](=O)[O-]: reverse of the loss of water | -48.6 | -1.3 | 0.2
COC(C)(O)CC(CO)[N+](=O)[O-] -> CC(=O)CC(CO)[N+](=O)[O-] + CO: reverse of the addition of methanol to the carbonyl group | 29.7 | -28.0 | 4.9
CC(O)(O)CC(CO)[N+](=O)[O-] -> CC(=O)CC(CO)[N+](=O)[O-] + O: reverse of the hydration of the carbonyl group | 23.8 | -32.6 | 5.7
CC(=O)CC(C=O)[N+](=O)[O-] + [H][H] -> CC(=O)CC(CO)[N+](=O)[O-]: reverse of the loss of hydrogen from the alcohol | -88.3 | -52.5 | 9.2
CC(=O)CC(CO)c1ccc(C(N)=O)cc1 -> CC(=O)CC(CO)c1ccc(C#N)cc1 + O: reverse of the addition of water to the C≡N bond | 74.9 | 29.2 | -5.1
CC(=O)CCc1ccc(C#N)cc1 + CCO -> CC(=O)CC(CO)c1ccc(C#N)cc1 + C: reverse of the exchange of groups with methane | -16.5 | -3.6 | 0.6
CC(=O)CC(CO)c1ccc(C#N)c([N+](=O)[O-])c1 + O -> CC(=O)CC(CO)c1ccc(C#N)cc1 + O[N+](=O)[O-]: reverse of the nitration of the aromatic ring with nitric acid | 100.3 | 95.5 | -16.7
CC(O)(C#N)CC(CO)c1ccc(C#N)cc1 -> CC(=O)CC(CO)c1ccc(C#N)cc1 + C#N: reverse of the addition of hydrogen cyanide to the carbonyl group | 46.0 | -2.7 | 0.5
CC(=O)CC(CO)c1ccc(C#N)cc1[N+](=O)[O-] + O -> CC(=O)CC(CO)c1ccc(C#N)cc1 + O[N+](=O)[O-]: reverse of the nitration of the aromatic ring with nitric acid | 111.8 | 103.5 | -18.1
CN=C(C)CC(CO)c1ccc(C#N)cc1 + O -> CC(=O)CC(CO)c1ccc(C#N)cc1 + CN: reverse of the imine formation with methylamine | 9.7 | 5.2 | -0.9
COC(C)(O)CC(CO)c1ccc(C#N)cc1 -> CC(=O)CC(CO)c1ccc(C#N)cc1 + CO: reverse of the addition of methanol to the carbonyl group | 39.0 | -19.8 | 3.5
CC(=O)CC(C=O)c1ccc(C#N)cc1 + [H][H] -> CC(=O)CC(CO)c1ccc(C#N)cc1: reverse of the loss of hydrogen from the alcohol | -72.0 | -31.7 | 5.6
CC(=O)C(Cl)C(CO)c1ccncc1 + Cl -> CC(=O)CC(CO)c1ccncc1 + ClCl: reverse of the chlorination of a saturated carbon | 112.7 | 112.2 | -19.6
CC(=O)CC(CO)c1ccnc([N+](=O)[O-])c1 + O -> CC(=O)CC(CO)c1ccncc1 + O[N+](=O)[O-]: reverse of the nitration of the aromatic ring with nitric acid | 122.9 | 118.8 | -20.8
CCC(C)=O + OCCc1ccncc1 -> CC(=O)CC(CO)c1ccncc1 + C: reverse of the exchange of groups with methane | -15.4 | 0.6 | -0.1
CC(=O)CC(CO)c1ccncc1[N+](=O)[O-] + O -> CC(=O)CC(CO)c1ccncc1 + O[N+](=O)[O-]: reverse of the nitration of the aromatic ring with nitric acid | 108.8 | 103.4 | -18.1
CC(=O)CC(CO)c1ccncc1Cl + Cl -> CC(=O)CC(CO)c1ccncc1 + ClCl: reverse of the chlorination of the aromatic ring | 121.6 | 120.1 | -21.0
CC(CC(CO)c1ccncc1)=NO + O -> CC(=O)CC(CO)c1ccncc1 + NO: reverse of the oxime formation | 43.5 | 36.8 | -6.4
COC(C)(O)CC(CO)c1ccncc1 -> CC(=O)CC(CO)c1ccncc1 + CO: reverse of the addition of methanol to the carbonyl group | 30.6 | -24.5 | 4.3
CC(O)(O)CC(CO)c1ccncc1 -> CC(=O)CC(CO)c1ccncc1 + O: reverse of the hydration of the carbonyl group | 20.9 | -27.4 | 4.8
CC(=O)C(Cl)C(O)CO + Cl -> CC(=O)CC(O)CO + ClCl: reverse of the chlorination of a saturated carbon | 112.6 | 109.9 | -19.2
CC(=O)CC(O)C=O + [H][H] -> CC(=O)CC(O)CO: reverse of the loss of hydrogen from the alcohol | -83.6 | -47.0 | 8.2
CC(O)(C#N)CC(O)CO -> CC(=O)CC(O)CO + C#N: reverse of the addition of hydrogen cyanide to the carbonyl group | 35.2 | -13.8 | 2.4
CC(=O)CC(C)O + CO -> CC(=O)CC(O)CO + C: reverse of the exchange of groups with methane | -30.2 | -20.4 | 3.6
CC(O)CC(O)CO -> CC(=O)CC(O)CO + [H][H]: reverse of the hydrogenation of the C=O bond | 54.3 | 15.6 | -2.7
CC(O)(O)CC(O)CO -> CC(=O)CC(O)CO + O: reverse of the hydration of the carbonyl group | 25.3 | -29.9 | 5.2
CC(=O)CC(O)C(O)Cl + Cl -> CC(=O)CC(O)CO + ClCl: reverse of the chlorination of a saturated carbon | 138.0 | 135.1 | -23.7
CC(=O)C=CCO + O -> CC(=O)CC(O)CO: reverse of the loss of water | -59.5 | -9.3 | 1.6